**Heats of reaction (calculated, gas phase, 298.15 K, ±3 kJ/mol)**

reaction	ΔH (kJ/mol)	ΔG (kJ/mol)	log10 K
CC(C)(F)C[N+](=O)[O-] + chlorine, ClCl = CC(C)(F)C(Cl)[N+](=O)[O-] + hydrogen chloride, Cl	-97.8	-94.6	16.6
CC(C)(F)C[N+](=O)[O-] + methane, C = CC(C)F + CC[N+](=O)[O-]	17.7	6.3	-1.1
CC(C)(F)C[N+](=O)[O-] + chlorine, ClCl = CC(F)(CCl)C[N+](=O)[O-] + hydrogen chloride, Cl	-107.8	-105.1	18.4
CC(C)(F)C[N+](=O)[O-] + methane, C = ethane, CC + CC(F)C[N+](=O)[O-]	30.4	24.5	-4.3
CC(C)(C)C1CCN(CN)C1 + methane, C = ethane, CC + CC(C)C1CCN(CN)C1	17.1	10.0	-1.7
CC(C)(C)C1CCN(CN)C1 + chlorine, ClCl = CC(C)(C)C1CN(CN)CC1Cl + hydrogen chloride, Cl	-129.2	-126.5	22.2
CC(C)(C)C1CCN(CN)C1 + chlorine, ClCl = CC(C)(C)C1(Cl)CCN(CN)C1 + hydrogen chloride, Cl	-127.2	-123.3	21.6
[N-]=[N+]=Cc1ccc(N)cc1 + chlorine, ClCl = [N-]=[N+]=Cc1ccc(N)c(Cl)c1 + hydrogen chloride, Cl	-127.1	-124.2	21.8
[N-]=[N+]=Cc1ccc(N)cc1 + chlorine, ClCl = [N-]=[N+]=Cc1ccc(N)cc1Cl + hydrogen chloride, Cl	-124.4	-121.8	21.3
[N-]=[N+]=Cc1ccc(N)cc1 + methane, C = diazomethane, C=[N+]=[N-] + Cc1ccc(N)cc1	29.4	21.1	-3.7
[N-]=[N+]=Cc1ccc(N)cc1 + nitric acid, O[N+](=O)[O-] = [N-]=[N+]=Cc1ccc(N)c([N+](=O)[O-])c1 + water, O	-133.8	-126.7	22.2
C1CC2SCC2CO1 + chlorine, ClCl = ClC12CCOCC1CS2 + hydrogen chloride, Cl	-132.4	-129.3	22.6
C1CC2SCC2CO1 + hydrogen peroxide, OO = O=S1CC2COCCC21 + water, O	-223.4	-218.4	38.3
C1CC2SCC2CO1 + chlorine, ClCl = ClC1SC2CCOCC12 + hydrogen chloride, Cl	-124.2	-123.0	21.6